Computed bond dissociation enthalpies (isolated molecules, 298.15 K, some bonds left out, ±0.5 kcal/mol):

O=CCOC(=O)NCCO

bond: radicals formed; bond dissociation enthalpy (kcal/mol)
C-C: [CH]=O (formyl radical) + [CH2]OC(=O)NCCO; 81.4
C-O: [CH2]C=O + [O]C(=O)NCCO; 80.6
C-O: [O]CC=O + O=[C]NCCO; 100.0
C-N: O=[C]OCC=O + [NH]CCO; 103.6
C-N: [NH]C(=O)OCC=O + [CH2]CO; 98.6
C-C: [CH2]NC(=O)OCC=O + [CH2]O; 82.7
C-O: [CH2]CNC(=O)OCC=O + [OH] (hydroxyl radical); 96.2
C-H: O=[C]COC(=O)NCCO + [H] (hydrogen atom); 89.8
C-H: O=C[CH]OC(=O)NCCO + [H] (hydrogen atom); 87.6
N-H: O=CCOC(=O)[N]CCO + [H] (hydrogen atom); 107.7
C-H: O=CCOC(=O)N[CH]CO + [H] (hydrogen atom); 95.3
C-H: O=CCOC(=O)NC[CH]O + [H] (hydrogen atom); 93.4
O-H: [O]CCNC(=O)OCC=O + [H] (hydrogen atom); 105.7

c1ncc2c(n1)C1NCCCC21

C-H: [c]1ncc2c(n1)C1NCCCC21 + [H] (hydrogen atom); 108.3
C-H: [c]1ncnc2c1C1CCCNC21 + [H] (hydrogen atom); 105.6
C-H: c1ncc2c(n1)[C]1NCCCC12 + [H] (hydrogen atom); 82.7
N-H: c1ncc2c(n1)C1[N]CCCC21 + [H] (hydrogen atom); 95.3
C-H: [CH]1CCC2c3cncnc3C2N1 + [H] (hydrogen atom); 90.0
C-H: [CH]1CNC2c3ncncc3C2C1 + [H] (hydrogen atom); 96.1
C-H: [CH]1CCNC2c3ncncc3C12 + [H] (hydrogen atom); 96.3
C-H: c1ncc2c(n1)C1NCCC[C]21 + [H] (hydrogen atom); 92.4

O=CCS(=O)(=O)O

C-C: [CH]=O (formyl radical) + [CH2]S(=O)(=O)O; 84.6
C-S: [CH2]C=O + O=[S](=O)O; 69.8
O-S: O=CC[S](=O)=O + [OH] (hydroxyl radical); 92.6
C-H: O=[C]CS(=O)(=O)O + [H] (hydrogen atom); 91.2
C-H: O=C[CH]S(=O)(=O)O + [H] (hydrogen atom); 96.2
O-H: [O]S(=O)(=O)CC=O + [H] (hydrogen atom); 111.2

COC(=O)C1CCN(CN)C1

C-O: [CH3] (methyl radical) + NCN1CCC(C([O])=O)C1; 87.0
C-O: C[O] (methoxy radical) + NCN1CCC([C]=O)C1; 100.2
C-C: CO[C]=O + NCN1C[CH]CC1; 91.2
C-N: COC(=O)C1CC[N]C1 + [CH2]N; 73.9
C-N: [CH2]N1CCC(C(=O)OC)C1 + [NH2] (amino radical); 80.6
C-H: [CH2]OC(=O)C1CCN(CN)C1 + [H] (hydrogen atom); 99.5
C-H: COC(=O)[C]1CCN(CN)C1 + [H] (hydrogen atom); 89.8
C-H: COC(=O)C1[CH]CN(CN)C1 + [H] (hydrogen atom); 99.1
C-H: COC(=O)C1C[CH]N(CN)C1 + [H] (hydrogen atom); 90.9
C-H: COC(=O)C1CCN([CH]N)C1 + [H] (hydrogen atom); 92.3
N-H: COC(=O)C1CCN(C[NH])C1 + [H] (hydrogen atom); 101.2
C-H: COC(=O)C1[CH]N(CN)CC1 + [H] (hydrogen atom); 90.2

CN(C)COC(=O)C(N)CN

C-N: [CH3] (methyl radical) + C[N]COC(=O)C(N)CN; 83.6
C-N: C[N]C + [CH2]OC(=O)C(N)CN; 83.8
C-O: CN(C)C[O] + NCC(N)[C]=O; 98.7
C-C: CN(C)CO[C]=O + N[CH]CN; 83.4
C-N: CN(C)COC(=O)[CH]CN + [NH2] (amino radical); 82.4
C-C: CN(C)COC(=O)[CH]N + [CH2]N; 65.0
C-N: [CH2]C(N)C(=O)OCN(C)C + [NH2] (amino radical); 87.1
C-H: [CH2]N(C)COC(=O)C(N)CN + [H] (hydrogen atom); 93.9
C-H: CN(C)[CH]OC(=O)C(N)CN + [H] (hydrogen atom); 95.9
C-H: CN(C)COC(=O)[C](N)CN + [H] (hydrogen atom); 81.4
N-H: CN(C)COC(=O)C([NH])CN + [H] (hydrogen atom); 100.6
C-H: CN(C)COC(=O)C(N)[CH]N + [H] (hydrogen atom); 91.2
N-H: CN(C)COC(=O)C(N)C[NH] + [H] (hydrogen atom); 100.8

CC(C)(C)CC=CC(=O)CCl

C-C: [CH3] (methyl radical) + C[C](C)CC=CC(=O)CCl; 87.5
C-C: C[C](C)C (tert-butyl radical) + [CH2]C=CC(=O)CCl; 69.6
C-C: [CH2]C(C)(C)C + [CH]=CC(=O)CCl; 103.2
C-C: [CH]=CCC(C)(C)C + O=[C]CCl; 97.2
C-C: CC(C)(C)CC=C[C]=O + [CH2]Cl; 79.1
C-Cl: [CH2]C(=O)C=CCC(C)(C)C + [Cl] (chlorine atom); 75.8
C-H: [CH2]C(C)(C)CC=CC(=O)CCl + [H] (hydrogen atom); 102.3
C-H: CC(C)(C)[CH]C=CC(=O)CCl + [H] (hydrogen atom); 84.9
C-H: CC(C)(C)C[C]=CC(=O)CCl + [H] (hydrogen atom); 106.6
C-H: CC(C)(C)CC=[C]C(=O)CCl + [H] (hydrogen atom); 108.6
C-H: CC(C)(C)CC=CC(=O)[CH]Cl + [H] (hydrogen atom); 89.5